Calculated conformers (gas phase, atoms numbered as in the SMILES, hydrogens last, ±0.4 kJ/mol):

O=C(Oc1cccs1)[C@@H]1O[C@@H](/C=N/O)Sc2nnccc21:

{"conformer": "1", "shape": "O1-C2-O3-C4 6°; C2-O3-C4-C5 -12°; O1-C2-C9-O10 22°; O10-C11-C12-N13 -131°; C12-N13-O14-H28 -180°", "delta_e_kj_per_mol": 0.0}
{"conformer": "2", "shape": "O1-C2-O3-C4 9°; C2-O3-C4-C5 -41°; O1-C2-C9-O10 21°; O10-C11-C12-N13 -133°; C12-N13-O14-H28 -180°", "delta_e_kj_per_mol": 0.0}
{"conformer": "3", "shape": "O1-C2-O3-C4 8°; C2-O3-C4-C5 -58°; O1-C2-C9-O10 21°; O10-C11-C12-N13 -132°; C12-N13-O14-H28 -179°", "delta_e_kj_per_mol": 0.1}
{"conformer": "4", "shape": "O1-C2-O3-C4 2°; C2-O3-C4-C5 -15°; O1-C2-C9-O10 -164°; O10-C11-C12-N13 -126°; C12-N13-O14-H28 180°", "delta_e_kj_per_mol": 0.9}
{"conformer": "5", "shape": "O1-C2-O3-C4 3°; C2-O3-C4-C5 -94°; O1-C2-C9-O10 -20°; O10-C11-C12-N13 -124°; C12-N13-O14-H28 -180°", "delta_e_kj_per_mol": 6.7}

O=C(Oc1cccs1)[C@@H]1O[C@H](/C=N/O)Sc2nnccc21:

{"conformer": "1", "shape": "O1-C2-O3-C4 2°; C2-O3-C4-C5 -6°; O1-C2-C9-O10 -150°; O10-C11-C12-N13 129°; C12-N13-O14-H28 180°", "delta_e_kj_per_mol": 0.0}
{"conformer": "2", "shape": "O1-C2-O3-C4 1°; C2-O3-C4-C5 8°; O1-C2-C9-O10 -148°; O10-C11-C12-N13 128°; C12-N13-O14-H28 180°", "delta_e_kj_per_mol": 0.0}
{"conformer": "3", "shape": "O1-C2-O3-C4 5°; C2-O3-C4-C5 -6°; O1-C2-C9-O10 31°; O10-C11-C12-N13 130°; C12-N13-O14-H28 180°", "delta_e_kj_per_mol": 3.1}
{"conformer": "4", "shape": "O1-C2-O3-C4 -1°; C2-O3-C4-C5 24°; O1-C2-C9-O10 -15°; O10-C11-C12-N13 123°; C12-N13-O14-H28 179°", "delta_e_kj_per_mol": 3.7}
{"conformer": "5", "shape": "O1-C2-O3-C4 4°; C2-O3-C4-C5 -81°; O1-C2-C9-O10 32°; O10-C11-C12-N13 128°; C12-N13-O14-H28 -180°", "delta_e_kj_per_mol": 3.9}

O=C(Oc1cccs1)[C@@H]1O[C@H](/C=N\O)Sc2nnccc21:

{"conformer": "1", "shape": "O1-C2-O3-C4 -1°; C2-O3-C4-C5 99°; O1-C2-C9-O10 -148°; O10-C11-C12-N13 154°; C12-N13-O14-H28 -179°", "delta_e_kj_per_mol": 0.0}
{"conformer": "2", "shape": "O1-C2-O3-C4 0°; C2-O3-C4-C5 13°; O1-C2-C9-O10 -148°; O10-C11-C12-N13 156°; C12-N13-O14-H28 -179°", "delta_e_kj_per_mol": 0.3}
{"conformer": "3", "shape": "O1-C2-O3-C4 -1°; C2-O3-C4-C5 22°; O1-C2-C9-O10 -146°; O10-C11-C12-N13 155°; C12-N13-O14-H28 -180°", "delta_e_kj_per_mol": 0.5}
{"conformer": "4", "shape": "O1-C2-O3-C4 4°; C2-O3-C4-C5 -99°; O1-C2-C9-O10 30°; O10-C11-C12-N13 155°; C12-N13-O14-H28 -180°", "delta_e_kj_per_mol": 3.5}
{"conformer": "5", "shape": "O1-C2-O3-C4 7°; C2-O3-C4-C5 -16°; O1-C2-C9-O10 30°; O10-C11-C12-N13 156°; C12-N13-O14-H28 180°", "delta_e_kj_per_mol": 3.5}

CCOc1cc(NO)c(N(C)C)cc1CO:

{"conformer": "1", "shape": "C1-C2-O3-C4 178°; C2-O3-C4-C5 4°; C5-C6-N7-O8 -31°; C6-N7-O8-H24 126°; C6-C9-N10-C11 79°", "delta_e_kj_per_mol": 0.0}
{"conformer": "2", "shape": "C1-C2-O3-C4 73°; C2-O3-C4-C5 12°; C5-C6-N7-O8 -31°; C6-N7-O8-H24 127°; C6-C9-N10-C11 -154°", "delta_e_kj_per_mol": 4.2}
{"conformer": "3", "shape": "C1-C2-O3-C4 77°; C2-O3-C4-C5 5°; C5-C6-N7-O8 30°; C6-N7-O8-H24 -127°; C6-C9-N10-C11 154°", "delta_e_kj_per_mol": 4.9}
{"conformer": "4", "shape": "C1-C2-O3-C4 74°; C2-O3-C4-C5 11°; C5-C6-N7-O8 31°; C6-N7-O8-H24 -128°; C6-C9-N10-C11 154°", "delta_e_kj_per_mol": 4.9}
{"conformer": "5", "shape": "C1-C2-O3-C4 -179°; C2-O3-C4-C5 -1°; C5-C6-N7-O8 32°; C6-N7-O8-H24 -127°; C6-C9-N10-C11 154°", "delta_e_kj_per_mol": 6.4}

C(#C[C@@]12CCC[C@@H]1SCSC2)[C@H]1CCCCS1:

{"conformer": "1", "shape": "C2 on C3 axial; C4 on C3 equatorial; C6 on C7 axial; C1 on C12 axial", "delta_e_kj_per_mol": 0.0}
{"conformer": "2", "shape": "C2 on C3 equatorial; C4 on C3 axial; C6 on C7 equatorial; C1 on C12 equatorial", "delta_e_kj_per_mol": 5.4}
{"conformer": "3", "shape": "differs in other angles", "delta_e_kj_per_mol": 17.6}
{"conformer": "4", "shape": "differs in other angles", "delta_e_kj_per_mol": 18.5}
{"conformer": "5", "shape": "differs in other angles", "delta_e_kj_per_mol": 33.6}

C(#C[C@@]12CCC[C@H]1SCSC2)[C@@H]1CCCCS1:

{"conformer": "1", "shape": "C2 on C3 axial; C4 on C3 equatorial; C6 on C7 equatorial; C1 on C12 equatorial", "delta_e_kj_per_mol": 0.0}
{"conformer": "2", "shape": "differs in other angles", "delta_e_kj_per_mol": 11.6}
{"conformer": "3", "shape": "differs in other angles", "delta_e_kj_per_mol": 16.9}
{"conformer": "4", "shape": "differs in other angles", "delta_e_kj_per_mol": 19.1}
{"conformer": "5", "shape": "differs in other angles", "delta_e_kj_per_mol": 20.6}